# Conformers of COC(=O)CSC[N+](=O)[O-] (calculated, isolated molecules, atoms numbered as in the SMILES, hydrogens last, ±0.4 kJ/mol)

{"conformer": "1", "shape": "C1-O2-C3-O4 0°; O2-C3-C5-S6 178°; C3-C5-S6-C7 60°; C5-S6-C7-N8 70°; S6-C7-N8-O9 101°", "relative_energy_kj_per_mol": 0.0}
{"conformer": "2", "shape": "C1-O2-C3-O4 -1°; O2-C3-C5-S6 139°; C3-C5-S6-C7 70°; C5-S6-C7-N8 79°; S6-C7-N8-O9 109°", "relative_energy_kj_per_mol": 0.2}
{"conformer": "3", "shape": "C1-O2-C3-O4 1°; O2-C3-C5-S6 -124°; C3-C5-S6-C7 -72°; C5-S6-C7-N8 -79°; S6-C7-N8-O9 -104°", "relative_energy_kj_per_mol": 0.3}
{"conformer": "4", "shape": "C1-O2-C3-O4 -1°; O2-C3-C5-S6 -73°; C3-C5-S6-C7 81°; C5-S6-C7-N8 79°; S6-C7-N8-O9 -76°", "relative_energy_kj_per_mol": 3.3}